Relaxed molecules, calculated positions (nm). Atoms in the order of the SMILES, hydrogens last

**CN(/C=C\O)CCCO**

Bonds of each atom but hydrogen, with their lengths:
C1: N2 0.1455, H10 0.1098, H11 0.1087, H12 0.1088
N2: C1 0.1455, C3 0.1427, C6 0.1479
C3: N2 0.1427, C4 0.1340, H13 0.1084
C4: C3 0.1340, O5 0.1348, H14 0.1080
O5: C4 0.1348, H15 0.0975
C6: N2 0.1479, C7 0.1523, H16 0.1090, H17 0.1097
C7: C6 0.1523, C8 0.1520, H18 0.1091, H19 0.1093
C8: C7 0.1520, O9 0.1428, H20 0.1090, H21 0.1094
O9: C8 0.1428, H22 0.0976

Double bond: C3=C4

C3=C4 Z: N2 and O5 on the same side

atom,x (nm),y (nm),z (nm)
C1,-0.0774,0.0682,-0.1902
N2,-0.0364,-0.0119,-0.0758
C3,-0.0718,-0.1491,-0.0931
C4,-0.0105,-0.2499,-0.0296
O5,0.0926,-0.2430,0.0570
C6,-0.0870,0.0446,0.0512
C7,0.0069,0.1517,0.1051
C8,0.1385,0.0926,0.1530
O9,0.2031,0.0161,0.0512
H10,-0.1863,0.0661,-0.2041
H11,-0.0297,0.0302,-0.2802
H12,-0.0466,0.1716,-0.1760
H13,-0.1543,-0.1726,-0.1594
H14,-0.0459,-0.3510,-0.0436
H15,0.1337,-0.1546,0.0578
H16,-0.0935,-0.0370,0.1232
H17,-0.1883,0.0843,0.0370
H18,-0.0409,0.2031,0.1886
H19,0.0260,0.2270,0.0282
H20,0.2064,0.1716,0.1851
H21,0.1200,0.0273,0.2388
H22,0.1412,0.0146,-0.0243

**O=C(O)C/C=C/C=C\Oc1ccccc1**

Bonds of each atom but hydrogen, with their lengths:
O1: C2 0.1202
C2: O1 0.1202, O3 0.1349, C4 0.1506
O3: C2 0.1349, H16 0.0966
C4: C2 0.1506, C5 0.1493, H17 0.1089, H18 0.1095
C5: C4 0.1493, C6 0.1340, H19 0.1083
C6: C5 0.1340, C7 0.1449, H20 0.1084
C7: C6 0.1449, C8 0.1337, H21 0.1081
C8: C7 0.1337, O9 0.1368, H22 0.1082
O9: C8 0.1368, C10 0.1373
C10: O9 0.1373, C11 0.1390, C15 0.1390
C11: C10 0.1390, C12 0.1392, H23 0.1081
C12: C11 0.1392, C13 0.1387, H24 0.1082
C13: C12 0.1387, C14 0.1394, H25 0.1080
C14: C13 0.1394, C15 0.1386, H26 0.1081
C15: C10 0.1390, C14 0.1386, H27 0.1080

Double bonds: O1=C2, C5=C6, C7=C8
Aromatic bonds: C10:C11, C10:C15, C11:C12, C12:C13, C13:C14, C14:C15

C5=C6 E: C4 and C7 on opposite sides
C7=C8 Z: C6 and O9 on the same side

atom,x (nm),y (nm),z (nm)
O1,-0.1509,-0.5017,-0.1671
C2,-0.1523,-0.4855,-0.0480
O3,-0.2402,-0.5481,0.0330
C4,-0.0578,-0.3986,0.0308
C5,0.0197,-0.3043,-0.0551
C6,0.0349,-0.1744,-0.0260
C7,0.1116,-0.0828,-0.1080
C8,0.1325,0.0456,-0.0773
O9,0.0885,0.0979,0.0412
C10,0.0579,0.2317,0.0440
C11,0.0143,0.3013,-0.0681
C12,-0.0177,0.4362,-0.0557
C13,-0.0076,0.5005,0.0668
C14,0.0352,0.4289,0.1785
C15,0.0684,0.2948,0.1674
H16,-0.2945,-0.6038,-0.0242
H17,-0.1140,-0.3461,0.1079
H18,0.0091,-0.4677,0.0832
H19,0.0653,-0.3457,-0.1442
H20,-0.0116,-0.1334,0.0629
H21,0.1562,-0.1197,-0.1993
H22,0.1894,0.1132,-0.1398
H23,0.0031,0.2507,-0.1630
H24,-0.0521,0.4905,-0.1427
H25,-0.0332,0.6050,0.0758
H26,0.0434,0.4780,0.2745
H27,0.1023,0.2377,0.2526

**CC#CC[C@@H](Br)CC(C)=O**

Bonds of each atom but hydrogen, with their lengths:
C1: C2 0.1459, H11 0.1089, H12 0.1089, H13 0.1089
C2: C1 0.1459, C3 0.1206
C3: C2 0.1206, C4 0.1461
C4: C3 0.1461, C5 0.1526, H14 0.1090, H15 0.1092
C5: C4 0.1526, Br6 0.1957, C7 0.1513, H16 0.1086
Br6: C5 0.1957
C7: C5 0.1513, C8 0.1515, H17 0.1093, H18 0.1092
C8: C7 0.1515, C9 0.1506, O10 0.1212
C9: C8 0.1506, H19 0.1090, H20 0.1085, H21 0.1090
O10: C8 0.1212

Double bond: C8=O10
Triple bond: C2#C3

C5 [C@@H]: H16, Br6, C7 clockwise seen from C4

atom,x (nm),y (nm),z (nm)
C1,0.0426,0.2091,0.2922
C2,0.0894,0.1220,0.1849
C3,0.1302,0.0493,0.0977
C4,0.1776,-0.0392,-0.0085
C5,0.0851,-0.1577,-0.0347
Br6,0.0900,-0.2803,0.1178
C7,-0.0589,-0.1187,-0.0599
C8,-0.0774,-0.0417,-0.1890
C9,-0.2124,0.0221,-0.2087
O10,0.0108,-0.0328,-0.2717
H11,-0.0284,0.1567,0.3560
H12,-0.0064,0.2977,0.2521
H13,0.1260,0.2416,0.3542
H14,0.2771,-0.0764,0.0158
H15,0.1855,0.0163,-0.1022
H16,0.1243,-0.2156,-0.1178
H17,-0.1218,-0.2079,-0.0661
H18,-0.0971,-0.0596,0.0236
H19,-0.2225,0.1053,-0.1390
H20,-0.2217,0.0584,-0.3105
H21,-0.2920,-0.0488,-0.1861

**COC(CBr)(OC)c1ccccc1**

Bonds of each atom but hydrogen, with their lengths:
C1: O2 0.1419, H14 0.1086, H15 0.1091, H16 0.1091
O2: C1 0.1419, C3 0.1396
C3: O2 0.1396, C4 0.1531, O6 0.1414, C8 0.1517
C4: C3 0.1531, Br5 0.1932, H17 0.1084, H18 0.1083
Br5: C4 0.1932
O6: C3 0.1414, C7 0.1421
C7: O6 0.1421, H19 0.1090, H20 0.1085, H21 0.1091
C8: C3 0.1517, C9 0.1396, C13 0.1391
C9: C8 0.1396, C10 0.1388, H22 0.1082
C10: C9 0.1388, C11 0.1392, H23 0.1080
C11: C10 0.1392, C12 0.1390, H24 0.1081
C12: C11 0.1390, C13 0.1391, H25 0.1082
C13: C8 0.1391, C12 0.1391, H26 0.1078

Aromatic bonds: C8:C9, C8:C13, C9:C10, C10:C11, C11:C12, C12:C13

atom,x (nm),y (nm),z (nm)
C1,-0.2198,-0.0207,0.2100
O2,-0.0977,0.0166,0.1480
C3,-0.0841,-0.0227,0.0147
C4,-0.2021,0.0193,-0.0734
Br5,-0.2354,0.2094,-0.0645
O6,-0.0872,-0.1634,0.0015
C7,0.0134,-0.2310,0.0757
C8,0.0463,0.0357,-0.0363
C9,0.0978,-0.0113,-0.1572
C10,0.2157,0.0411,-0.2085
C11,0.2832,0.1413,-0.1394
C12,0.2319,0.1883,-0.0191
C13,0.1137,0.1361,0.0324
H14,-0.2061,-0.0034,0.3163
H15,-0.2423,-0.1261,0.1930
H16,-0.3024,0.0410,0.1744
H17,-0.1805,-0.0044,-0.1770
H18,-0.2929,-0.0310,-0.0424
H19,0.1131,-0.2026,0.0420
H20,-0.0023,-0.3369,0.0581
H21,0.0046,-0.2096,0.1823
H22,0.0460,-0.0904,-0.2099
H23,0.2550,0.0037,-0.3019
H24,0.3751,0.1821,-0.1790
H25,0.2840,0.2661,0.0351
H26,0.0733,0.1726,0.1254

**O=[N+]([O-])c1ccc([C@@H]2C[C@@H]2CO)cc1**

Bonds of each atom but hydrogen, with their lengths:
O1: N2 0.1222
N2: O1 0.1222, O3 0.1222, C4 0.1468
O3: N2 0.1222
C4: N2 0.1468, C5 0.1387, C14 0.1384
C5: C4 0.1387, C6 0.1385, H15 0.1079
C6: C5 0.1385, C7 0.1402, H16 0.1082
C7: C6 0.1402, C8 0.1486, C13 0.1395
C8: C7 0.1486, C9 0.1501, C10 0.1519, H17 0.1082
C9: C8 0.1501, C10 0.1499, H18 0.1079, H19 0.1080
C10: C8 0.1519, C9 0.1499, C11 0.1501, H20 0.1081
C11: C10 0.1501, O12 0.1418, H21 0.1088, H22 0.1093
O12: C11 0.1418, H23 0.0960
C13: C7 0.1395, C14 0.1388, H24 0.1080
C14: C4 0.1384, C13 0.1388, H25 0.1079

Double bond: O1=N2
Aromatic bonds: C4:C5, C4:C14, C5:C6, C6:C7, C7:C13, C13:C14

atom,x (nm),y (nm),z (nm)
O1,0.4160,0.2291,0.0432
N2,0.3248,0.2394,-0.0375
O3,0.3137,0.3295,-0.1193
C4,0.2207,0.1359,-0.0360
C5,0.2323,0.0304,0.0533
C6,0.1334,-0.0666,0.0537
C7,0.0236,-0.0593,-0.0331
C8,-0.0797,-0.1658,-0.0250
C9,-0.2109,-0.1594,-0.0977
C10,-0.2090,-0.1428,0.0513
C11,-0.2366,-0.0076,0.1104
O12,-0.1696,0.0121,0.2338
C13,0.0163,0.0481,-0.1219
C14,0.1144,0.1463,-0.1240
H15,0.3170,0.0257,0.1199
H16,0.1409,-0.1499,0.1224
H17,-0.0381,-0.2649,-0.0126
H18,-0.2494,-0.2513,-0.1391
H19,-0.2325,-0.0712,-0.1562
H20,-0.2426,-0.2262,0.1113
H21,-0.3427,0.0023,0.1325
H22,-0.2102,0.0708,0.0389
H23,-0.0753,0.0109,0.2160
H24,-0.0660,0.0549,-0.1915
H25,0.1098,0.2295,-0.1925

**C=CC[C@@H]1N[C@@H]1C(=C)C**

Bonds of each atom but hydrogen, with their lengths:
C1: C2 0.1332, H10 0.1080, H11 0.1083
C2: C1 0.1332, C3 0.1497, H12 0.1084
C3: C2 0.1497, C4 0.1505, H13 0.1093, H14 0.1091
C4: C3 0.1505, N5 0.1471, C6 0.1489, H15 0.1084
N5: C4 0.1471, C6 0.1465, H16 0.1013
C6: C4 0.1489, N5 0.1465, C7 0.1487, H17 0.1085
C7: C6 0.1487, C8 0.1333, C9 0.1499
C8: C7 0.1333, H18 0.1080, H19 0.1081
C9: C7 0.1499, H20 0.1087, H21 0.1092, H22 0.1092

Double bonds: C1=C2, C7=C8

atom,x (nm),y (nm),z (nm)
C1,0.2977,0.0780,0.2094
C2,0.2346,0.0578,0.0938
C3,0.0863,0.0428,0.0798
C4,0.0508,-0.0920,0.0230
N5,0.0710,-0.1079,-0.1218
C6,-0.0652,-0.1128,-0.0680
C7,-0.1596,-0.0038,-0.1042
C8,-0.1351,0.0807,-0.2043
C9,-0.2827,0.0034,-0.0189
H10,0.4052,0.0871,0.2142
H11,0.2428,0.0863,0.3024
H12,0.2917,0.0496,0.0020
H13,0.0384,0.0553,0.1773
H14,0.0470,0.1194,0.0128
H15,0.0777,-0.1764,0.0854
H16,0.1032,-0.2016,-0.1429
H17,-0.1117,-0.2106,-0.0607
H18,-0.0443,0.0721,-0.2622
H19,-0.2052,0.1592,-0.2290
H20,-0.3504,0.0808,-0.0540
H21,-0.2563,0.0246,0.0849
H22,-0.3360,-0.0919,-0.0191

**FC(F)[C@@H]1C[C@@H]1/C=C\Cl**

Bonds of each atom but hydrogen, with their lengths:
F1: C2 0.1362
C2: F1 0.1362, F3 0.1361, C4 0.1493, H10 0.1089
F3: C2 0.1361
C4: C2 0.1493, C5 0.1494, C6 0.1516, H11 0.1081
C5: C4 0.1494, C6 0.1509, H12 0.1080, H13 0.1078
C6: C4 0.1516, C5 0.1509, C7 0.1471, H14 0.1080
C7: C6 0.1471, C8 0.1330, H15 0.1082
C8: C7 0.1330, Cl9 0.1730, H16 0.1078
Cl9: C8 0.1730

Double bond: C7=C8

C7=C8 Z: C6 and Cl9 on the same side

atom,x (nm),y (nm),z (nm)
F1,0.2698,-0.0964,-0.1340
C2,0.1846,-0.0401,-0.0439
F3,0.1897,0.0944,-0.0642
C4,0.0472,-0.0942,-0.0656
C5,-0.0516,-0.0218,-0.1511
C6,-0.0752,-0.0311,-0.0023
C7,-0.0664,0.0898,0.0810
C8,-0.1281,0.1081,0.1974
Cl9,-0.2279,-0.0112,0.2731
H10,0.2242,-0.0598,0.0556
H11,0.0468,-0.2022,-0.0692
H12,-0.0215,0.0747,-0.1890
H13,-0.1147,-0.0799,-0.2164
H14,-0.1495,-0.1025,0.0300
H15,-0.0063,0.1723,0.0450
H16,-0.1210,0.1996,0.2540

**C=C[C@@H](Cl)N/C=C\OC(F)(F)F**

Bonds of each atom but hydrogen, with their lengths:
C1: C2 0.1332, H13 0.1080, H14 0.1079
C2: C1 0.1332, C3 0.1494, H15 0.1080
C3: C2 0.1494, Cl4 0.1855, N5 0.1406, H16 0.1087
Cl4: C3 0.1855
N5: C3 0.1406, C6 0.1389, H17 0.1009
C6: N5 0.1389, C7 0.1330, H18 0.1080
C7: C6 0.1330, O8 0.1397, H19 0.1075
O8: C7 0.1397, C9 0.1345
C9: O8 0.1345, F10 0.1335, F11 0.1333, F12 0.1318
F10: C9 0.1335
F11: C9 0.1333
F12: C9 0.1318

Double bonds: C1=C2, C6=C7

C3 [C@@H]: H16, Cl4, N5 clockwise seen from C2
C6=C7 Z: N5 and O8 on the same side

atom,x (nm),y (nm),z (nm)
C1,0.2508,-0.1806,0.0487
C2,0.2811,-0.0514,0.0600
C3,0.1797,0.0579,0.0690
Cl4,0.2389,0.1953,-0.0407
N5,0.0492,0.0164,0.0372
C6,-0.0562,0.1033,0.0625
C7,-0.1723,0.1010,-0.0023
O8,-0.1857,0.0127,-0.1097
C9,-0.3104,-0.0325,-0.1321
F10,-0.3956,0.0666,-0.1592
F11,-0.3599,-0.0989,-0.0277
F12,-0.3062,-0.1139,-0.2357
H13,0.3292,-0.2547,0.0431
H14,0.1486,-0.2151,0.0462
H15,0.3840,-0.0187,0.0639
H16,0.1802,0.1048,0.1671
H17,0.0417,-0.0331,-0.0504
H18,-0.0417,0.1749,0.1420
H19,-0.2552,0.1662,0.0184